## Geometry, calculated (isolated molecules, Å, at the energy minimum)

26
C9H16O
C -1.852 -2.717 0.123
H 0.180 0.328 -1.932
H -1.658 0.696 1.377
C -0.524 -0.491 -0.003
H 0.797 2.548 -0.545
H 3.080 2.771 -0.536
H 3.092 1.965 1.045
C -1.572 -2.455 -1.334
C 3.127 1.799 -0.035
H -2.832 -3.081 0.391
H -2.648 -0.744 -0.453
H 4.066 1.313 -0.286
C 0.802 1.504 -0.215
H -0.551 -0.401 2.191
H -2.364 -2.645 -2.042
H -1.119 1.233 -1.137
H 0.044 2.300 1.691
H 0.349 -1.150 0.044
O 2.089 0.957 -0.475
H -0.576 -2.663 -1.697
C 0.409 1.361 1.276
C -0.659 0.254 1.327
H -1.042 -3.101 0.726
H 1.293 1.077 1.845
C -0.208 0.651 -0.968
C -1.725 -1.307 -0.378

Structure: CO[C@@H]1CC[C@@H](C2CC2)C1

27
C9H16O2
H 0.348 -0.315 -1.655
C 1.440 -1.417 -0.166
H 1.894 1.576 -0.635
O -2.575 0.350 0.496
C -2.184 1.372 -0.023
H 0.915 -3.967 -0.002
C 0.426 -3.341 0.752
C 0.208 -0.632 -0.616
C 2.468 -0.341 0.220
H 1.982 1.610 1.121
H -2.954 3.370 -0.160
H -0.714 -1.204 -0.558
H -4.166 2.083 -0.395
H 2.880 -0.607 1.191
H -0.506 2.007 -1.169
H 0.363 -3.891 1.687
H -0.586 -3.110 0.412
C -0.712 1.708 -0.135
O 1.182 -2.180 1.005
C -3.143 2.387 -0.593
H 1.809 -2.091 -0.946
C 0.221 0.595 0.293
C 1.698 0.993 0.270
H -2.986 2.474 -1.669
H -0.052 0.269 1.299
H 3.291 -0.306 -0.491
H -0.545 2.609 0.467

Structure: CO[C@@H]1CC[C@@H](CC(C)=O)C1

23
C7H14O2
H 0.178 -2.753 2.395
C -0.374 -1.812 2.494
H -1.467 -1.124 0.032
H 2.049 -0.097 -0.817
H 2.431 0.263 0.878
H -1.095 2.421 -1.846
H 1.146 2.126 -0.658
H 0.633 1.869 1.010
C 1.624 0.154 0.155
H -1.423 1.233 0.228
C 0.654 -0.942 0.559
H -1.356 -1.936 2.030
H -0.174 1.237 -3.601
H -0.511 -1.590 3.549
H -0.345 -1.091 -1.327
H -1.958 0.898 -2.138
O 0.347 -0.743 1.933
O 0.034 0.916 -2.723
H 1.062 -1.949 0.425
C -0.999 1.331 -1.834
C 0.735 1.395 0.036
C -0.641 0.866 -0.438
C -0.550 -0.671 -0.341

Structure: CO[C@@H]1CC[C@@H](CO)C1

23
C7H14O2
C 0.346 0.931 -0.705
C -1.068 -2.113 0.079
C -1.057 0.227 1.112
H 0.823 -1.621 0.080
C 2.577 0.830 0.119
C -1.427 -0.644 -0.112
H -1.676 -2.536 0.880
H -0.237 -0.720 -1.979
C -0.697 0.008 -1.312
H -0.367 -0.325 1.749
H 3.389 0.118 0.235
C -0.359 1.464 0.539
H -1.310 -2.657 -0.841
O 0.282 -2.338 0.436
H -1.928 0.485 1.711
H -1.394 0.606 -1.900
H 0.311 1.953 1.244
H -1.092 2.207 0.216
H 0.675 1.722 -1.386
H 2.364 1.286 1.088
H -2.504 -0.610 -0.288
H 2.879 1.611 -0.583
O 1.469 0.113 -0.382

Structure: CO[C@@H]1CC[C@H](CO)C1

19
C6H11FO
H -1.952 -2.261 -0.380
H 1.950 1.684 1.706
C 1.312 2.169 0.959
H -1.336 -1.069 1.596
C 0.613 -0.135 -0.854
H 1.695 -0.145 -0.968
H 0.482 -2.280 -0.591
C -1.429 -1.324 -0.558
F -2.202 -0.613 -1.483
H -0.066 -1.761 -2.189
O 0.053 1.541 0.888
H 1.140 3.200 1.252
C 0.151 0.168 0.578
H -2.000 0.310 0.723
H 0.196 0.624 -1.518
H 1.828 2.154 -0.004
C -1.243 -0.470 0.692
C -0.035 -1.488 -1.137
H 0.843 -0.304 1.287

Structure: CO[C@@H]1CC[C@H](F)C1

25
C8H14O3
O 1.473 -0.704 -0.799
H -0.252 -2.494 -0.770
C 0.558 -0.799 0.319
H 0.539 1.362 0.172
O -2.455 0.280 1.065
H -1.115 -2.069 0.717
H 1.107 -1.208 1.163
H -3.485 1.133 2.574
O 3.007 0.185 0.583
C -0.063 0.574 0.622
C 3.544 -0.134 -1.742
C -1.494 0.533 0.049
H -1.057 -0.400 -1.836
C -2.745 1.424 1.834
H 3.634 -1.129 -2.173
C -1.502 -0.674 -0.878
C 2.680 -0.186 -0.516
H -3.156 2.221 1.206
H 3.078 0.507 -2.487
H -0.086 0.758 1.695
H -2.513 -1.035 -1.049
H -1.760 1.461 -0.467
H -1.861 1.809 2.350
C -0.597 -1.667 -0.153
H 4.522 0.252 -1.478

Structure: CO[C@@H]1CC[C@@H](OC(C)=O)C1